Bond dissociation enthalpy by substituent, calculated (isolated molecules, 298.15 K, from a machine-learned potential, ±0.5 kcal/mol)

| substituent | molecule | product | bond dissociation enthalpy (kcal/mol) |
| --- | --- | --- | --- |
| vinyl | C=CCNc1cccc(SC)c1 | C=CCNc1[c]c(SC)ccc1 + [H] | 111.1 |
| cyclopropyl | CSc1cccc(NCC2CC2)c1 | CSc1[c]c(NCC2CC2)ccc1 + [H] | 111.1 |
| H | CNc1cccc(SC)c1 | CNc1[c]c(SC)ccc1 + [H] | 111.3 |
| ethynyl | C#CCNc1cccc(SC)c1 | C#CCNc1[c]c(SC)ccc1 + [H] | 111.3 |
| phenyl | CSc1cccc(NCc2ccccc2)c1 | CSc1[c]c(NCc2ccccc2)ccc1 + [H] | 111.3 |
| fluoro | CSc1cccc(NCF)c1 | CSc1[c]c(NCF)ccc1 + [H] | 111.3 |
| methylthio | CSCNc1cccc(SC)c1 | CSCNc1[c]c(SC)ccc1 + [H] | 111.4 |
| amino | CSc1cccc(NCN)c1 | CSc1[c]c(NCN)ccc1 + [H] | 111.5 |
| bromo | CSc1cccc(NCBr)c1 | CSc1[c]c(NCBr)ccc1 + [H] | 111.6 |
| nitro | CSc1cccc(NC[N+](=O)[O-])c1 | CSc1[c]c(NC[N+](=O)[O-])ccc1 + [H] | 111.8 |
| tert-butyl | CSc1cccc(NCC(C)(C)C)c1 | CSc1[c]c(NCC(C)(C)C)ccc1 + [H] | 111.8 |
| dimethylamino | CSc1cccc(NCN(C)C)c1 | CSc1[c]c(NCN(C)C)ccc1 + [H] | 111.9 |
| aminomethyl | CSc1cccc(NCCN)c1 | CSc1[c]c(NCCN)ccc1 + [H] | 111.9 |
| hydroxymethyl | CSc1cccc(NCCO)c1 | CSc1[c]c(NCCO)ccc1 + [H] | 112.1 |
| acetamido | CSc1cccc(NCNC(C)=O)c1 | CSc1[c]c(NCNC(C)=O)ccc1 + [H] | 112.2 |
| carbamoyl | CSc1cccc(NCC(N)=O)c1 | CSc1[c]c(NCC(N)=O)ccc1 + [H] | 112.2 |
| methyl | CCNc1cccc(SC)c1 | CCNc1[c]c(SC)ccc1 + [H] | 112.2 |
| methoxycarbonyl | COC(=O)CNc1cccc(SC)c1 | COC(=O)CNc1[c]c(SC)ccc1 + [H] | 112.3 |
| methoxy | COCNc1cccc(SC)c1 | COCNc1[c]c(SC)ccc1 + [H] | 112.5 |
| methylsulfonyl | CSc1cccc(NCS(C)(=O)=O)c1 | CSc1[c]c(NCS(C)(=O)=O)ccc1 + [H] | 112.5 |
| mercapto | CSc1cccc(NCS)c1 | CSc1[c]c(NCS)ccc1 + [H] | 112.7 |
| trifluoromethyl | CSc1cccc(NCC(F)(F)F)c1 | CSc1[c]c(NCC(F)(F)F)ccc1 + [H] | 112.7 |
| benzyl | CSc1cccc(NCCc2ccccc2)c1 | CSc1[c]c(NCCc2ccccc2)ccc1 + [H] | 112.7 |
| isopropyl | CSc1cccc(NCC(C)C)c1 | CSc1[c]c(NCC(C)C)ccc1 + [H] | 113.0 |
| cyano | CSc1cccc(NCC#N)c1 | CSc1[c]c(NCC#N)ccc1 + [H] | 113.0 |
| acetoxy | CSc1cccc(NCOC(C)=O)c1 | CSc1[c]c(NCOC(C)=O)ccc1 + [H] | 113.0 |
| hydroxy | CSc1cccc(NCO)c1 | CSc1[c]c(NCO)ccc1 + [H] | 113.1 |
| carboxy | CSc1cccc(NCC(=O)O)c1 | CSc1[c]c(NCC(=O)O)ccc1 + [H] | 113.1 |
| acetyl | CSc1cccc(NCC(C)=O)c1 | CSc1[c]c(NCC(C)=O)ccc1 + [H] | 113.2 |
| formyl | CSc1cccc(NCC=O)c1 | CSc1[c]c(NCC=O)ccc1 + [H] | 113.2 |
| ethyl | CCCNc1cccc(SC)c1 | CCCNc1[c]c(SC)ccc1 + [H] | 113.3 |
| chloro | CSc1cccc(NCCl)c1 | CSc1[c]c(NCCl)ccc1 + [H] | 113.4 |